Calculated geometry and vibrations of CC(C)[C@H]1N[C@@H]1c1ccc(Cl)cc1, C11H14ClN (gas phase, Å, at the energy minimum)

27
CC(C)[C@H]1N[C@@H]1c1ccc(Cl)cc1 C11H14ClN
H -3.247 -1.405 1.572
C 1.192 2.489 0.347
H -3.120 -2.159 -0.022
H -2.962 -3.144 1.431
H -1.490 1.383 0.787
N -1.166 0.590 1.332
C 2.048 1.584 -2.140
C 1.363 0.733 -1.280
H 1.164 -0.286 -1.585
C -1.228 -1.918 0.995
H -0.872 -1.922 2.028
C 0.927 1.172 -0.031
C 2.295 2.890 -1.740
Cl 3.146 3.959 -2.804
C -2.729 -2.172 0.997
H 0.857 2.843 1.314
C 1.871 3.354 -0.502
H -0.818 -2.993 -0.837
H -0.660 -3.975 0.617
H 0.807 -0.149 1.706
H 2.070 4.376 -0.214
C -0.481 -2.983 0.202
H 2.387 1.244 -3.107
H -1.221 -0.414 -0.606
C -0.934 -0.554 0.433
H 0.594 -2.801 0.207
C 0.208 0.257 0.898

Vibrational wavenumbers, cm⁻¹: 4, 53, 60, 92, 137, 204, 229, 237, 269, 278, 328, 340, 408, 416, 444, 471, 515, 530, 641, 669, 734, 795, 831, 844, 858, 892, 903, 933, 968, 975, 978, 986, 1036, 1040, 1062, 1118, 1120, 1139, 1152, 1179, 1193, 1209, 1234, 1267, 1283, 1298, 1315, 1326, 1350, 1385, 1402, 1419, 1428, 1486, 1495, 1499, 1512, 1522, 1537, 1615, 1647, 3026, 3028, 3038, 3097, 3102, 3111, 3113, 3121, 3127, 3182, 3183, 3212, 3213, 3494
Zero-point energy: 142.0 kcal/mol
Entropy at 298.15 K (vibrations below 60 cm^-1 counted as 60): 473.4 J/(mol K)
Rotational constants (GHz): 2.169, 0.267, 0.248